Enthalpies of isomers of C12H15N3O3 (calculated, isolated molecules, 298.15 K, ±0.012 eV)

isomer: enthalpy above the lowest of these (eV)
- CC(=O)NCN(C)/C=C\c1ccc([N+](=O)[O-])cc1: 0.207
- CC(=O)NCN(C)/C=C/c1ccc([N+](=O)[O-])cc1: 0.000